**Computed electron affinities of radicals (gas phase, 298.15 K, ±0.5 kcal/mol)**

| radical | anion | electron affinity (kcal/mol) |
| --- | --- | --- |
| CSc1cc(C([NH])=O)n[nH]1 | CSc1cc(C([NH-])=O)n[nH]1 | 68.5 |
| CSC1=CC(C(N)=O)=N[N]1 | CSc1cc(C(N)=O)n[n-]1 | 73.0 |